**Computed reaction thermochemistry (gas phase, 298.15 K, machine-learned potential, ±3 kJ/mol)**

reaction                                                                                             type                                             ΔH (kJ/mol)  ΔG (kJ/mol)
Oc1ccc2nc(F)[nH]c2c1 + chlorine (ClCl) → Oc1cc(Cl)c2nc(F)[nH]c2c1 + hydrogen chloride (Cl)           chlorination of the aromatic ring                -115.7       -113.6
Oc1ccc2nc(F)[nH]c2c1 + nitric acid (O[N+](=O)[O-]) → O=[N+]([O-])c1cc(O)cc2[nH]c(F)nc12 + water (O)  nitration of the aromatic ring with nitric acid  -104.2       -98.4
Oc1ccc2nc(F)[nH]c2c1 + nitric acid (O[N+](=O)[O-]) → O=[N+]([O-])c1c(O)ccc2nc(F)[nH]c12 + water (O)  nitration of the aromatic ring with nitric acid  -149.3       -139.1
Oc1ccc2nc(F)[nH]c2c1 + chlorine (ClCl) → Oc1cc2[nH]c(F)nc2cc1Cl + hydrogen chloride (Cl)             chlorination of the aromatic ring                -125.7       -122.7
Oc1ccc2nc(O)[nH]c2c1 + nitric acid (O[N+](=O)[O-]) → O=[N+]([O-])c1c(O)ccc2nc(O)[nH]c12 + water (O)  nitration of the aromatic ring with nitric acid  -151.7       -141.5
Oc1ccc2nc(O)[nH]c2c1 + nitric acid (O[N+](=O)[O-]) → O=[N+]([O-])c1cc2nc(O)[nH]c2cc1O + water (O)    nitration of the aromatic ring with nitric acid  -144.5       -135.8
Oc1ccc2nc(O)[nH]c2c1 + chlorine (ClCl) → Oc1nc2ccc(O)c(Cl)c2[nH]1 + hydrogen chloride (Cl)           chlorination of the aromatic ring                -125.9       -123.3
Oc1ccc2nc(O)[nH]c2c1 + chlorine (ClCl) → Oc1cc(Cl)c2nc(O)[nH]c2c1 + hydrogen chloride (Cl)           chlorination of the aromatic ring                -117.9       -115.9
Oc1ccc2nc(S)[nH]c2c1 + nitric acid (O[N+](=O)[O-]) → O=[N+]([O-])c1cc(O)cc2[nH]c(S)nc12 + water (O)  nitration of the aromatic ring with nitric acid  -108.0       -101.8
Oc1ccc2nc(S)[nH]c2c1 + chlorine (ClCl) → Oc1ccc2nc(S)[nH]c2c1Cl + hydrogen chloride (Cl)             chlorination of the aromatic ring                -126.2       -123.6
Oc1ccc2nc(S)[nH]c2c1 + nitric acid (O[N+](=O)[O-]) → O=[N+]([O-])c1cc2nc(S)[nH]c2cc1O + water (O)    nitration of the aromatic ring with nitric acid  -142.5       -133.6
Oc1ccc2nc(S)[nH]c2c1 + chlorine (ClCl) → Oc1cc(Cl)c2nc(S)[nH]c2c1 + hydrogen chloride (Cl)           chlorination of the aromatic ring                -117.3       -115.1